Conformers, computed (gas phase, atoms numbered as in the SMILES, hydrogens last, ±0.4 kJ/mol)

**CP(C)[C@H]1C[C@H]2CCCS[C@@H]2C[C@H]1Cl**

conformer	shape	ΔE (kJ/mol)
1	C1-P2-C4-C5 81°; P2 on C4 equatorial; C7 on C6 equatorial; S10 on C11 equatorial; Cl14 on C13 axial; C5 on C6 equatorial; C12 on C11 equatorial	0.0
2	C1-P2-C4-C5 71°; P2 on C4 equatorial; C7 on C6 equatorial; S10 on C11 equatorial; Cl14 on C13 axial; C5 on C6 equatorial; C12 on C11 equatorial	0.5
3	C1-P2-C4-C5 -55°; P2 on C4 equatorial; C7 on C6 equatorial; S10 on C11 equatorial; Cl14 on C13 axial; C5 on C6 equatorial; C12 on C11 equatorial	6.7
4	C1-P2-C4-C5 81°	21.8
5	C1-P2-C4-C5 71°	22.3

**CP(C)[C@H]1C[C@@H]2CCCS[C@H]2C[C@@H]1Cl**

conformer	shape	ΔE (kJ/mol)
1	C1-P2-C4-C5 167°; P2 on C4 axial; C7 on C6 equatorial; S10 on C11 equatorial; Cl14 on C13 axial; C5 on C6 equatorial; C12 on C11 equatorial	0.0
2	C1-P2-C4-C5 -98°; P2 on C4 axial; C7 on C6 equatorial; S10 on C11 equatorial; Cl14 on C13 axial; C5 on C6 equatorial; C12 on C11 equatorial	9.3
3	C1-P2-C4-C5 72°; P2 on C4 axial; C7 on C6 equatorial; S10 on C11 equatorial; Cl14 on C13 axial; C5 on C6 equatorial; C12 on C11 equatorial	9.5
4	C1-P2-C4-C5 168°	21.9
5	C1-P2-C4-C5 70°	29.2

**CP(C)[C@H]1C[C@H]2CCN[C@@H]2[C@H](C(=O)c2ccc(F)s2)[C@@]1(F)NO**

conformer	shape	ΔE (kJ/mol)
1	C1-P2-C4-C5 50°; C10-C11-C12-O13 -32°; C11-C12-C14-C15 4°; C11-C20-N22-O23 -61°; C20-N22-O23-H44 128°; P2 on C4 equatorial; C7 on C6 equatorial; N9 on C10 equatorial; C12 on C11 axial; F21 on C20 equatorial; N22 on C20 axial	0.0
2	C1-P2-C4-C5 51°; C10-C11-C12-O13 -81°; C11-C12-C14-C15 -4°; C11-C20-N22-O23 -63°; C20-N22-O23-H44 -54°; P2 on C4 equatorial; C7 on C6 equatorial; N9 on C10 equatorial; C12 on C11 axial; F21 on C20 equatorial; N22 on C20 axial	1.6
3	C1-P2-C4-C5 -24°; C10-C11-C12-O13 -34°; C11-C12-C14-C15 7°; C11-C20-N22-O23 -58°; C20-N22-O23-H44 128°; P2 on C4 equatorial; C7 on C6 equatorial; N9 on C10 equatorial; C12 on C11 axial; F21 on C20 equatorial; N22 on C20 axial	9.3
4	C1-P2-C4-C5 -23°; C10-C11-C12-O13 -77°; C11-C12-C14-C15 -2°; C11-C20-N22-O23 -56°; C20-N22-O23-H44 129°; P2 on C4 equatorial; C7 on C6 equatorial; N9 on C10 equatorial; C12 on C11 axial; F21 on C20 equatorial; N22 on C20 axial	10.9
5	C1-P2-C4-C5 72°; C10-C11-C12-O13 -74°; C11-C12-C14-C15 -178°; C11-C20-N22-O23 -166°; C20-N22-O23-H44 -105°; P2 on C4 equatorial; C7 on C6 equatorial; N9 on C10 equatorial; C12 on C11 axial; F21 on C20 equatorial; N22 on C20 axial	14.2

**CP(C)[C@H]1C[C@@H]2SCN[C@H]12**

conformer	shape	ΔE (kJ/mol)
1	C1-P2-C4-C5 76°	0.0
2	C1-P2-C4-C5 -166°	3.2
3	C1-P2-C4-C5 -43°	4.1
4	C1-P2-C4-C5 -179°	11.7
5	C1-P2-C4-C5 -62°	14.1